Conformers of N#C[C@](N)(Cc1ccncc1)c1ccc(N)cc1, calculated (isolated molecules, atoms numbered as in the SMILES, hydrogens last, machine-learned potential, ±0.4 kJ/mol)

conformer	shape	energy above the lowest (kJ/mol)
1	C2-C3-N4-H19 -55°; C2-C3-C5-C6 -62°; C3-C5-C6-C7 -89°; C2-C3-C12-C13 21°; C14-C15-N16-H29 -25°	0.0
2	C2-C3-N4-H19 -58°; C2-C3-C5-C6 65°; C3-C5-C6-C7 -84°; C2-C3-C12-C13 -158°; C14-C15-N16-H29 27°	0.8
3	C2-C3-N4-H19 -56°; C2-C3-C5-C6 64°; C3-C5-C6-C7 -87°; C2-C3-C12-C13 18°; C14-C15-N16-H29 26°	0.9
4	C2-C3-N4-H19 -52°; C2-C3-C5-C6 -175°; C3-C5-C6-C7 -89°; C2-C3-C12-C13 33°; C14-C15-N16-H29 -26°	4.7
5	C2-C3-N4-H19 69°; C2-C3-C5-C6 178°; C3-C5-C6-C7 -92°; C2-C3-C12-C13 -143°; C14-C15-N16-H29 25°	9.0